Conformers (calculated, gas phase, atoms numbered as in the SMILES, hydrogens last, from a machine-learned potential, ±0.4 kJ/mol):

**O=C(O)Cc1cccc(/C=C/CO)c1**

conformer: shape | ΔE (kJ/mol)
1: O1-C2-O3-H15 -2°; O1-C2-C4-C5 93°; C2-C4-C5-C6 108°; C8-C9-C10-C11 6°; C10-C11-C12-O13 120° | 0.00
2: O1-C2-O3-H15 2°; O1-C2-C4-C5 -96°; C2-C4-C5-C6 75°; C8-C9-C10-C11 172°; C10-C11-C12-O13 -120° | 0.32
3: O1-C2-O3-H15 2°; O1-C2-C4-C5 -101°; C2-C4-C5-C6 -92°; C8-C9-C10-C11 -170°; C10-C11-C12-O13 -119° | 0.48
4: O1-C2-O3-H15 0°; O1-C2-C4-C5 12°; C2-C4-C5-C6 -71°; C8-C9-C10-C11 172°; C10-C11-C12-O13 121° | 1.52
5: O1-C2-O3-H15 0°; O1-C2-C4-C5 8°; C2-C4-C5-C6 111°; C8-C9-C10-C11 -171°; C10-C11-C12-O13 -122° | 1.58

**O=C(O)Cc1cccc(/C=C\CO)c1**

1: O1-C2-O3-H15 1°; O1-C2-C4-C5 10°; C2-C4-C5-C6 110°; C8-C9-C10-C11 -148°; C10-C11-C12-O13 -88° | 0.00
2: O1-C2-O3-H15 -2°; O1-C2-C4-C5 97°; C2-C4-C5-C6 89°; C8-C9-C10-C11 142°; C10-C11-C12-O13 -137° | 0.95
3: O1-C2-O3-H15 0°; O1-C2-C4-C5 -7°; C2-C4-C5-C6 73°; C8-C9-C10-C11 148°; C10-C11-C12-O13 88° | 1.74
4: O1-C2-O3-H15 0°; O1-C2-C4-C5 4°; C2-C4-C5-C6 -78°; C8-C9-C10-C11 -147°; C10-C11-C12-O13 -89° | 1.87
5: O1-C2-O3-H15 0°; O1-C2-C4-C5 -5°; C2-C4-C5-C6 -95°; C8-C9-C10-C11 -38°; C10-C11-C12-O13 -138° | 2.41

**O=C(O)Cc1cccc(/C=C/O)c1**

1: O1-C2-O3-H14 2°; O1-C2-C4-C5 -91°; C2-C4-C5-C6 -106°; C8-C9-C10-C11 -15°; C10-C11-O12-H22 -1° | 0.00
2: O1-C2-O3-H14 2°; O1-C2-C4-C5 -91°; C2-C4-C5-C6 -103°; C8-C9-C10-C11 162°; C10-C11-O12-H22 -2° | 0.02
3: O1-C2-O3-H14 -2°; O1-C2-C4-C5 97°; C2-C4-C5-C6 -84°; C8-C9-C10-C11 160°; C10-C11-O12-H22 -2° | 0.38
4: O1-C2-O3-H14 0°; O1-C2-C4-C5 0°; C2-C4-C5-C6 91°; C8-C9-C10-C11 -158°; C10-C11-O12-H22 2° | 2.37
5: O1-C2-O3-H14 -1°; O1-C2-C4-C5 -17°; C2-C4-C5-C6 67°; C8-C9-C10-C11 -18°; C10-C11-O12-H22 -1° | 2.60

**O=C(O)Cc1cccc(/C=C\O)c1**

1: O1-C2-O3-H14 -1°; O1-C2-C4-C5 -17°; C2-C4-C5-C6 -120°; C8-C9-C10-C11 139°; C10-C11-O12-H22 -4° | 0.00
2: O1-C2-O3-H14 0°; O1-C2-C4-C5 114°; C2-C4-C5-C6 -96°; C8-C9-C10-C11 140°; C10-C11-O12-H22 -4° | 3.82
3: O1-C2-O3-H14 -2°; O1-C2-C4-C5 94°; C2-C4-C5-C6 -84°; C8-C9-C10-C11 -41°; C10-C11-O12-H22 -5° | 6.19
4: O1-C2-O3-H14 2°; O1-C2-C4-C5 -95°; C2-C4-C5-C6 -88°; C8-C9-C10-C11 41°; C10-C11-O12-H22 6° | 6.48
5: O1-C2-O3-H14 0°; O1-C2-C4-C5 6°; C2-C4-C5-C6 96°; C8-C9-C10-C11 -43°; C10-C11-O12-H22 -6° | 7.53

**O=C(O)Cc1cccc(/C=C/c2cccs2)c1**

1: O1-C2-O3-H18 -2°; O1-C2-C4-C5 97°; C2-C4-C5-C6 -88°; C8-C9-C10-C11 -8°; C10-C11-C12-C13 177° | 0.00
2: O1-C2-O3-H18 2°; O1-C2-C4-C5 -90°; C2-C4-C5-C6 73°; C8-C9-C10-C11 -7°; C10-C11-C12-C13 177° | 0.03
3: O1-C2-O3-H18 2°; O1-C2-C4-C5 -98°; C2-C4-C5-C6 -91°; C8-C9-C10-C11 16°; C10-C11-C12-C13 -174° | 0.49
4: O1-C2-O3-H18 0°; O1-C2-C4-C5 2°; C2-C4-C5-C6 -82°; C8-C9-C10-C11 -7°; C10-C11-C12-C13 180° | 1.81
5: O1-C2-O3-H18 2°; O1-C2-C4-C5 -92°; C2-C4-C5-C6 -108°; C8-C9-C10-C11 -177°; C10-C11-C12-C13 4° | 4.59

**O=C(O)Cc1cccc(/C=C\c2cccs2)c1**

1: O1-C2-O3-H18 0°; O1-C2-C4-C5 -3°; C2-C4-C5-C6 -102°; C8-C9-C10-C11 140°; C10-C11-C12-C13 -22° | 0.00
2: O1-C2-O3-H18 1°; O1-C2-C4-C5 -103°; C2-C4-C5-C6 -116°; C8-C9-C10-C11 134°; C10-C11-C12-C13 -29° | 4.26
3: O1-C2-O3-H18 -1°; O1-C2-C4-C5 98°; C2-C4-C5-C6 -80°; C8-C9-C10-C11 -48°; C10-C11-C12-C13 -27° | 4.82
4: O1-C2-O3-H18 -1°; O1-C2-C4-C5 98°; C2-C4-C5-C6 96°; C8-C9-C10-C11 -48°; C10-C11-C12-C13 -28° | 4.88